Distorted molecules: calculated positions (Å) and forces (meV/Å, ±9); atoms in the order of the SMILES, hydrogens last

# CC#CCC(=O)C[Si](C)(C)C

Energy above the relaxed shape: 1592 meV

atom x y z Fx Fy Fz
C1 3.444 2.003 -0.256 108 1057 -1430
C2 2.802 0.808 0.212 -463 -1502 194
C3 2.342 -0.269 0.544 1290 3508 -852
C4 1.726 -1.425 0.983 -1044 -3196 -2300
C5 0.440 -1.977 0.112 4135 2892 1190
O6 0.060 -3.040 0.406 -1737 -3221 645
C7 -0.051 -1.089 -0.895 -1227 266 -4103
Si8 -1.509 -0.088 -0.206 1180 1673 -286
C9 -2.945 -1.101 0.078 3024 -6936 -2307
C10 -1.931 1.240 -1.429 283 -1079 -1171
C11 -0.979 0.779 1.361 -191 -2014 -366
H12 3.822 1.925 -1.306 3 -291 948
H13 2.769 2.852 -0.325 -426 -7 192
H14 4.221 2.341 0.404 573 -109 179
H15 1.419 -1.389 1.961 -905 246 2443
H16 2.433 -2.261 0.934 -167 -51 -46
H17 -0.502 -1.744 -1.774 637 1178 1722
H18 0.699 -0.397 -1.428 -902 -1021 1344
H19 -3.314 -1.654 -0.888 495 1279 1658
H20 -2.616 -2.047 0.752 -555 2005 -1353
H21 -3.679 -0.698 0.576 -4110 2374 2392
H22 -2.782 1.788 -1.063 -218 474 24
H23 -2.206 0.759 -2.403 119 495 672
H24 -1.059 1.866 -1.608 -183 287 25
H25 -0.098 1.339 1.235 900 1014 -125
H26 -1.778 1.283 1.819 -1024 1259 295
H27 -0.764 0.022 2.094 404 -582 417

# COCCC(=C=O)[Si](C)(C)C

Energy above the relaxed shape: 336 meV

atom x y z Fx Fy Fz
C1 0.027 2.134 2.400 1620 2150 3031
O2 -0.473 1.528 1.369 -2352 -2510 -5541
C3 -0.434 2.272 0.116 275 87 1146
C4 -0.935 1.458 -1.058 3 -325 451
C5 -0.039 0.278 -1.406 -27 -4 0
C6 0.619 0.281 -2.539 13 -4 -13
O7 1.217 0.236 -3.538 1 3 -8
Si8 0.162 -1.281 -0.388 26 -39 -9
C9 0.632 -2.655 -1.564 -10 -18 -13
C10 -1.474 -1.646 0.424 -20 4 -31
C11 1.512 -1.122 0.890 -2 41 0
H12 -0.079 1.468 3.252 106 101 268
H13 1.087 2.361 2.249 260 203 287
H14 -0.507 3.067 2.605 98 281 338
H15 -1.050 3.172 0.241 23 -49 16
H16 0.602 2.586 -0.053 -21 4 -6
H17 -1.033 2.122 -1.917 22 64 71
H18 -1.936 1.096 -0.817 -26 -18 -37
H19 0.780 -3.588 -1.016 0 17 -4
H20 1.561 -2.436 -2.093 -7 1 4
H21 -0.146 -2.824 -2.311 14 5 9
H22 -1.410 -2.566 1.007 1 10 3
H23 -1.757 -0.835 1.095 -5 13 20
H24 -2.265 -1.773 -0.318 18 4 16
H25 2.468 -0.891 0.416 -3 -1 -3
H26 1.631 -2.059 1.437 -4 -18 7
H27 1.284 -0.333 1.604 2 -1 0

# CC(=O)N[C@@H]1NC(=O)[C@H]1C(F)F

Energy above the relaxed shape: 482 meV

atom x y z Fx Fy Fz
C1 1.350 1.065 2.932 -1377 -2186 332
C2 0.244 0.912 1.873 819 -227 845
O3 -0.899 1.269 2.106 370 -86 -630
N4 0.629 0.303 0.695 -3642 2314 670
C5 -0.397 0.189 -0.318 33 -2722 1876
N6 -1.490 -0.828 0.059 3198 1228 -1960
C7 -1.249 -1.629 -1.019 565 1237 922
O8 -1.783 -2.595 -1.442 -557 -1258 -748
C9 -0.036 -0.759 -1.423 1450 -1153 -1494
C10 -0.120 -0.228 -2.832 694 -15 43
F11 -1.251 0.490 -2.981 -17 325 -96
F12 0.965 0.598 -3.074 -757 -280 124
H13 2.306 0.699 2.615 526 41 -291
H14 1.051 0.448 3.827 164 562 -931
H15 1.388 2.056 3.271 152 1417 242
H16 1.480 -0.121 0.641 2389 -1246 -400
H17 -0.784 1.124 -0.589 -541 1218 -299
H18 -2.233 -0.696 0.643 -2297 226 1696
H19 0.962 -1.289 -1.325 -1192 614 41
H20 -0.112 -1.009 -3.591 23 -8 60

# C#CCCC(=S)CC#C

Energy above the relaxed shape: 284 meV

atom x y z Fx Fy Fz
C1 -2.306 1.129 1.779 -3 8 24
C2 -1.911 0.632 0.754 10 -15 -13
C3 -1.375 0.049 -0.474 0 6 -11
C4 -0.137 0.802 -0.986 -88 335 -174
C5 0.966 0.887 0.032 -765 305 -639
S6 1.682 2.283 0.427 36 -212 60
C7 1.269 -0.427 0.655 4032 909 2488
C8 1.527 -1.524 -0.222 -422 -632 -811
C9 1.660 -2.425 -1.010 45 -66 -43
H10 -2.663 1.565 2.678 -4 2 -4
H11 -2.140 0.072 -1.250 -2 1 -7
H12 -1.132 -1.000 -0.304 -14 5 0
H13 0.248 0.264 -1.855 3 -3 -6
H14 -0.405 1.810 -1.293 -43 -22 -51
H15 0.568 -0.658 1.427 -871 -230 345
H16 2.273 -0.250 1.281 -1974 -382 -1175
H17 1.786 -3.226 -1.695 60 -8 21

# c1cc([C@@H]2CO2)ccc1[C@@H]1CO1

Energy above the relaxed shape: 4822 meV

atom x y z Fx Fy Fz
C1 -1.024 0.411 0.598 9829 -1540 -4939
C2 -0.890 -0.690 -0.374 1469 5343 3938
C3 0.244 -1.043 -1.016 3429 3077 -419
C4 0.302 -2.010 -2.134 -3110 1158 2618
C5 -0.656 -1.970 -3.211 -2019 1160 7098
O6 -0.708 -2.995 -1.993 -328 640 -2368
C7 1.433 -0.236 -0.690 -1435 -5536 -3571
C8 1.301 0.659 0.311 11763 613 -3827
C9 0.322 1.158 0.877 -12033 -57 4579
C10 0.289 2.128 2.034 3406 -3431 -1637
C11 -0.344 1.817 3.360 2503 3788 -1050
O12 -0.851 2.679 2.273 -4270 1863 2062
H13 -1.773 0.558 1.178 -5146 1003 3253
H14 -1.722 -1.170 -0.449 -4905 -3330 -1048
H15 1.207 -2.427 -2.076 3664 -1542 -1327
H16 -1.553 -1.368 -3.100 525 388 -43
H17 -0.511 -2.361 -4.065 1276 -3027 -5881
H18 2.390 -0.630 -1.296 -1867 1636 1892
H19 2.347 1.190 0.374 -1748 -597 803
H20 1.174 2.696 1.938 977 1251 665
H21 -0.810 0.952 3.576 -1746 -2754 -18
H22 0.016 2.363 4.251 -236 -104 -781

# CC(C)(C)CC(=O)OCc1ccccc1

Energy above the relaxed shape: 11436 meV

atom x y z Fx Fy Fz
C1 -0.618 -0.780 -1.271 -1304 -1539 -637
C2 0.747 -0.710 -1.843 3690 -6277 420
C3 0.892 -1.822 -3.057 10119 -4497 11387
C4 1.198 0.472 -2.421 -5591 7846 1484
C5 1.941 -1.208 -0.823 -17845 -2343 7062
C6 1.891 -0.397 0.500 -2996 -6423 -3067
O7 2.202 0.710 0.485 1702 5098 1667
O8 1.139 -1.128 1.355 -371 2163 2454
C9 0.713 -0.219 2.678 -3893 -5745 -1622
C10 -0.644 0.513 2.320 15205 3658 231
C11 -1.741 0.066 2.474 -11402 -6039 1326
C12 -2.865 0.797 2.185 -6388 860 -517
C13 -2.863 2.155 1.709 10660 -12264 4567
C14 -1.568 2.452 1.595 -3480 10843 -4003
C15 -0.544 1.794 1.913 8529 -293 -85
H16 -1.205 -0.810 -2.269 -177 1123 1964
H17 -0.795 -0.004 -0.439 -272 -1079 -1663
H18 -0.848 -1.857 -0.919 602 1769 46
H19 0.833 -2.877 -2.767 -1065 373 23
H20 1.948 -1.870 -3.543 -1081 692 1285
H21 0.439 -1.500 -3.716 -8928 4690 -11435
H22 1.032 1.351 -1.450 980 -2019 -2971
H23 2.115 0.525 -2.822 3331 2 -1045
H24 0.434 0.919 -3.215 1402 -981 1328
H25 2.724 -1.189 -1.132 16213 923 -7216
H26 1.646 -2.314 -0.704 616 1585 466
H27 1.639 0.184 2.784 1917 2347 946
H28 0.543 -1.145 3.436 334 2469 -1641
H29 -1.774 -0.957 2.683 -938 -1545 751
H30 -3.984 0.353 2.278 2941 538 20
H31 -3.615 2.565 1.545 -11488 7009 -2825
H32 -1.482 3.571 1.160 660 -2337 938
H33 0.499 2.230 1.729 -1679 -609 359